## Bond lengths and angles of CC(=O)C=C=CCc1ccc(F)cc1, calculated (gas phase, atoms numbered as in the SMILES, hydrogens last)

| bond | length (Å) |
| --- | --- |
| C1-C2 | 1.505 |
| C2=O3 | 1.214 |
| C2-C4 | 1.486 |
| C4=C5 | 1.313 |
| C5=C6 | 1.306 |
| C6-C7 | 1.513 |
| C7-C8 | 1.502 |
| C8:C9 | 1.393 |
| C9:C10 | 1.391 |
| C10:C11 | 1.382 |
| C11-F12 | 1.343 |
| C11:C13 | 1.383 |
| C13:C14 | 1.389 |
| C14:C8 | 1.394 |
| C1-H15 | 1.085 |
| C1-H16 | 1.089 |
| C1-H17 | 1.091 |
| C4-H18 | 1.083 |
| C6-H19 | 1.085 |
| C7-H20 | 1.092 |
| C7-H21 | 1.092 |
| C9-H22 | 1.082 |
| C10-H23 | 1.080 |
| C13-H24 | 1.080 |
| C14-H25 | 1.082 |

| angle | value (degrees) |
| --- | --- |
| C1-C2-O3 | 122.3 |
| C1-C2-C4 | 118.1 |
| O3-C2-C4 | 119.6 |
| C2-C4-C5 | 123.3 |
| C4-C5-C6 | 178.9 |
| C5-C6-C7 | 124.0 |
| C6-C7-C8 | 113.0 |
| C7-C8-C9 | 120.6 |
| C7-C8-C14 | 120.7 |
| C9-C8-C14 | 118.7 |
| C8-C9-C10 | 121.2 |
| C9-C10-C11 | 118.4 |
| C10-C11-F12 | 118.9 |
| C10-C11-C13 | 122.3 |